## Conformers of C=CN1[C@@H](CC)S[C@](N)(B(O)O)[C@H]1C (calculated, isolated molecules, atoms numbered as in the SMILES, hydrogens last, machine-learned potential, ±0.4 kJ/mol)

conformer: shape, relative energy (kJ/mol)
1: C1-C2-N3-C4 169°; N3-C4-C5-C6 -64°; S7-C8-N9-H24 -78°; S7-C8-B10-O11 86°; C8-B10-O11-H26 -178°, 0.00
2: C1-C2-N3-C4 -171°; N3-C4-C5-C6 53°; S7-C8-N9-H24 -79°; S7-C8-B10-O11 95°; C8-B10-O11-H26 -177°, 2.04
3: C1-C2-N3-C4 -5°; N3-C4-C5-C6 -172°; S7-C8-N9-H24 54°; S7-C8-B10-O11 -88°; C8-B10-O11-H26 177°; hydrogen bond O12-H···N9 2.21 Å, 4.05
4: C1-C2-N3-C4 -179°; N3-C4-C5-C6 -64°; S7-C8-N9-H24 46°; S7-C8-B10-O11 95°; C8-B10-O11-H26 -174°, 25.65
5: C1-C2-N3-C4 -15°; N3-C4-C5-C6 -173°; S7-C8-N9-H24 -173°; S7-C8-B10-O11 78°; C8-B10-O11-H26 -178°, 33.61